## Conformers of CN(C)[C@@H]1CC[C@H](Cl)C1=O, calculated (gas phase, atoms numbered as in the SMILES, hydrogens last, ±0.004 eV)

{"conformer": "1", "shape": "C1-N2-C4-C5 75°", "delta_e_ev": 0.000}
{"conformer": "2", "shape": "C1-N2-C4-C5 62°", "delta_e_ev": 0.047}
{"conformer": "3", "shape": "C1-N2-C4-C5 -175°", "delta_e_ev": 0.050}
{"conformer": "4", "shape": "C1-N2-C4-C5 -178°", "delta_e_ev": 0.067}
{"conformer": "5", "shape": "C1-N2-C4-C5 -71°", "delta_e_ev": 0.127}